**Calculated bond lengths and angles of CSCO/C=C/c1ccc(F)cc1 (gas phase, atoms numbered as in the SMILES, hydrogens last)**

bond: length (Å)
C1-S2: 1.801
S2-C3: 1.798
C3-O4: 1.412
O4-C5: 1.358
C5=C6: 1.338
C6-C7: 1.468
C7:C8: 1.399
C8:C9: 1.389
C9:C10: 1.383
C10-F11: 1.344
C10:C12: 1.382
C12:C13: 1.389
C13:C7: 1.398

angle: value (degrees)
C1-S2-C3: 98.4
S2-C3-O4: 115.0
C3-O4-C5: 117.5
O4-C5-C6: 128.0
C5-C6-C7: 122.6
C6-C7-C8: 122.6
C6-C7-C13: 119.3
C8-C7-C13: 118.1
C7-C8-C9: 121.2
C8-C9-C10: 118.7
C9-C10-F11: 118.9
C9-C10-C12: 122.0
F11-C10-C12: 119.0
C10-C12-C13: 118.5